## Conformers (calculated, gas phase, atoms numbered as in the SMILES, hydrogens last, from a machine-learned potential, ±0.4 kJ/mol)

### O=C(O)CCSC(=O)CC1CC1

{"conformer": "1", "shape": "O1-C2-O3-H13 -1°; O1-C2-C4-C5 -20°; C2-C4-C5-S6 -67°; C4-C5-S6-C7 -78°; C5-S6-C7-O8 -2°", "relative_energy_kj_per_mol": 0.0}
{"conformer": "2", "shape": "O1-C2-O3-H13 1°; O1-C2-C4-C5 15°; C2-C4-C5-S6 69°; C4-C5-S6-C7 80°; C5-S6-C7-O8 -1°", "relative_energy_kj_per_mol": 0.7}
{"conformer": "3", "shape": "O1-C2-O3-H13 0°; O1-C2-C4-C5 -5°; C2-C4-C5-S6 177°; C4-C5-S6-C7 76°; C5-S6-C7-O8 1°", "relative_energy_kj_per_mol": 1.9}
{"conformer": "4", "shape": "O1-C2-O3-H13 0°; O1-C2-C4-C5 3°; C2-C4-C5-S6 -178°; C4-C5-S6-C7 -77°; C5-S6-C7-O8 1°", "relative_energy_kj_per_mol": 2.3}
{"conformer": "5", "shape": "O1-C2-O3-H13 0°; O1-C2-C4-C5 3°; C2-C4-C5-S6 -175°; C4-C5-S6-C7 -76°; C5-S6-C7-O8 -2°", "relative_energy_kj_per_mol": 3.2}

### O=C(O)CCSC(=O)CO

{"conformer": "1", "shape": "O1-C2-O3-H11 -1°; O1-C2-C4-C5 -14°; C2-C4-C5-S6 -67°; C4-C5-S6-C7 -80°; C5-S6-C7-O8 0°; hydrogen bond O10-H···O8 2.05 Å", "relative_energy_kj_per_mol": 0.0}
{"conformer": "2", "shape": "O1-C2-O3-H11 0°; O1-C2-C4-C5 4°; C2-C4-C5-S6 -176°; C4-C5-S6-C7 -77°; C5-S6-C7-O8 2°; hydrogen bond O10-H···O8 2.06 Å", "relative_energy_kj_per_mol": 2.0}
{"conformer": "3", "shape": "O1-C2-O3-H11 0°; O1-C2-C4-C5 141°; C2-C4-C5-S6 -58°; C4-C5-S6-C7 -78°; C5-S6-C7-O8 -3°; hydrogen bond O10-H···O8 2.07 Å", "relative_energy_kj_per_mol": 5.0}
{"conformer": "4", "shape": "O1-C2-O3-H11 4°; O1-C2-C4-C5 -92°; C2-C4-C5-S6 68°; C4-C5-S6-C7 -88°; C5-S6-C7-O8 -9°; hydrogen bond O10-H···O8 2.12 Å", "relative_energy_kj_per_mol": 7.6}
{"conformer": "5", "shape": "O1-C2-O3-H11 0°; O1-C2-C4-C5 -144°; C2-C4-C5-S6 -179°; C4-C5-S6-C7 -78°; C5-S6-C7-O8 1°; hydrogen bond O10-H···O8 2.06 Å", "relative_energy_kj_per_mol": 8.3}

18
O=C(O)CCSC(=O)CO conformer 1, 0.0 kJ/mol
O 1.1766 -1.3268 -2.5905
C 0.8961 -0.1668 -2.4402
O 0.3140 0.5754 -3.4004
C 1.1646 0.6406 -1.2003
C 1.5370 -0.2372 -0.0224
S 0.1654 -1.2685 0.5434
C -0.6952 -0.0673 1.4966
O -0.3343 1.0815 1.6318
C -1.9666 -0.5681 2.1545
O -2.5520 0.4361 2.9319
H 0.2036 -0.0045 -4.1647
H 1.9875 1.3212 -1.4328
H 0.3010 1.2637 -0.9759
H 1.8564 0.3681 0.8214
H 2.3255 -0.9349 -0.2930
H -2.6480 -0.8996 1.3656
H -1.7225 -1.4375 2.7696
H -2.0090 1.2245 2.8056

18
O=C(O)CCSC(=O)CO conformer 2, 2.0 kJ/mol
O -2.6931 -0.3737 2.2762
C -2.6772 -0.1251 1.0993
O -3.7492 -0.2914 0.3014
C -1.4975 0.4085 0.3351
C -0.2753 0.5200 1.2270
S 1.1350 1.2602 0.3776
C 1.6403 -0.1209 -0.5886
O 1.0664 -1.1870 -0.5973
C 2.8899 0.1031 -1.4173
O 3.1359 -0.9920 -2.2509
H -4.4567 -0.6327 0.8629
H -1.3036 -0.2544 -0.5071
H -1.7746 1.3782 -0.0798
H -0.4705 1.1631 2.0822
H 0.0287 -0.4554 1.5975
H 2.7654 1.0112 -2.0111
H 3.7212 0.2690 -0.7249
H 2.5150 -1.6806 -1.9819

18
O=C(O)CCSC(=O)CO conformer 3, 5.0 kJ/mol
O -1.2731 -2.5578 -1.3480
C -1.0457 -2.2761 -0.2032
O -1.9719 -2.3943 0.7740
C 0.2751 -1.7906 0.3295
C 0.1521 -0.6950 1.3770
S -0.7208 0.7663 0.7681
C 0.5801 1.4856 -0.1789
O 1.6990 1.0297 -0.2484
C 0.1941 2.7425 -0.9322
O 1.3109 3.3205 -1.5430
H -2.7741 -2.7207 0.3473
H 0.7787 -2.6507 0.7777
H 0.8721 -1.4578 -0.5145
H -0.4203 -1.0303 2.2379
H 1.1379 -0.3724 1.7023
H -0.5638 2.4637 -1.6710
H -0.2638 3.4480 -0.2357
H 2.0336 2.6894 -1.4390

18
O=C(O)CCSC(=O)CO conformer 4, 7.6 kJ/mol
O 1.6737 -0.0375 1.2741
C 0.7812 0.7077 1.5831
O 0.8678 2.0456 1.4714
C -0.5642 0.2819 2.1055
C -1.5787 0.1202 0.9714
S -1.2078 -1.2577 -0.1359
C -0.1503 -0.4363 -1.2842
O 0.0316 0.7590 -1.3072
C 0.5557 -1.3607 -2.2518
O 1.1081 -0.6433 -3.3182
H 1.7160 2.2314 1.0489
H -0.4393 -0.6602 2.6331
H -0.9334 1.0402 2.7946
H -1.6416 1.0209 0.3641
H -2.5615 -0.0960 1.3838
H 1.3238 -1.8855 -1.6728
H -0.1456 -2.1040 -2.6332
H 1.1645 0.2743 -3.0267

### O=C(O)CCSC(=O)CS

{"conformer": "1", "shape": "O1-C2-O3-H11 -1°; O1-C2-C4-C5 -14°; C2-C4-C5-S6 -68°; C4-C5-S6-C7 -80°; C5-S6-C7-O8 2°", "relative_energy_kj_per_mol": 0.0}
{"conformer": "2", "shape": "O1-C2-O3-H11 0°; O1-C2-C4-C5 -3°; C2-C4-C5-S6 176°; C4-C5-S6-C7 75°; C5-S6-C7-O8 3°", "relative_energy_kj_per_mol": 1.2}
{"conformer": "3", "shape": "O1-C2-O3-H11 0°; O1-C2-C4-C5 -13°; C2-C4-C5-S6 -68°; C4-C5-S6-C7 -81°; C5-S6-C7-O8 3°", "relative_energy_kj_per_mol": 7.6}
{"conformer": "4", "shape": "O1-C2-O3-H11 0°; O1-C2-C4-C5 -1°; C2-C4-C5-S6 180°; C4-C5-S6-C7 174°; C5-S6-C7-O8 -1°", "relative_energy_kj_per_mol": 9.2}
{"conformer": "5", "shape": "O1-C2-O3-H11 0°; O1-C2-C4-C5 147°; C2-C4-C5-S6 179°; C4-C5-S6-C7 77°; C5-S6-C7-O8 4°", "relative_energy_kj_per_mol": 9.8}

18
O=C(O)CCSC(=O)CS conformer 1, 0.0 kJ/mol
O -1.9227 -1.1824 -2.2703
C -2.2864 -0.5590 -1.3079
O -3.4172 -0.8473 -0.6359
C -1.5806 0.6320 -0.7216
C -0.1751 0.7864 -1.2675
S 0.9323 -0.5332 -0.7287
C 1.2997 0.0641 0.8873
O 0.8262 1.0715 1.3598
C 2.2787 -0.8029 1.6459
S 3.8555 0.0655 1.8521
H -3.8189 -1.5990 -1.0893
H -1.5779 0.5572 0.3641
H -2.1774 1.5129 -0.9708
H 0.2611 1.7250 -0.9358
H -0.1729 0.7424 -2.3539
H 1.8505 -1.0491 2.6150
H 2.5010 -1.7197 1.1038
H 3.3241 1.1357 2.4538

18
O=C(O)CCSC(=O)CS conformer 2, 1.2 kJ/mol
O 0.1832 -0.8188 3.4757
C -0.6699 -0.3637 2.7597
O -1.7452 0.2955 3.2330
C -0.6938 -0.4540 1.2596
C 0.5541 -1.1354 0.7296
S 0.5011 -1.3462 -1.0600
C 0.8271 0.3153 -1.5534
O 1.0652 1.2119 -0.7796
C 0.7624 0.5277 -3.0478
S -0.7477 1.4334 -3.4789
H -1.6562 0.3053 4.1942
H -0.7849 0.5536 0.8555
H -1.5947 -0.9948 0.9673
H 1.4449 -0.5628 0.9747
H 0.6644 -2.1345 1.1449
H 0.7141 -0.4181 -3.5837
H 1.6421 1.0825 -3.3647
H -0.4663 2.5031 -2.7261

18
O=C(O)CCSC(=O)CS conformer 3, 7.6 kJ/mol
O -1.3915 1.7367 2.2879
C -1.8858 1.4516 1.2288
O -2.6020 2.3258 0.4977
C -1.8173 0.1023 0.5692
C -0.7846 -0.7960 1.2203
S 0.9054 -0.2199 0.9472
C 1.1433 -0.8551 -0.6864
O 0.2895 -1.4333 -1.3130
C 2.5422 -0.6124 -1.2066
S 2.5340 -0.7670 -3.0127
H -2.6153 3.1526 0.9962
H -2.8101 -0.3472 0.6520
H -1.6217 0.2251 -0.4944
H -0.9110 -0.8153 2.3000
H -0.8512 -1.8054 0.8234
H 3.1960 -1.3608 -0.7577
H 2.8810 0.3743 -0.8973
H 3.7988 -0.3559 -3.1546

18
O=C(O)CCSC(=O)CS conformer 4, 9.2 kJ/mol
O -0.7124 -0.7145 -3.3302
C -0.3882 0.4266 -3.1383
O -0.3049 1.3414 -4.1245
C -0.0277 1.0241 -1.8059
C -0.1413 -0.0034 -0.6957
S 0.3150 0.7759 0.8683
C -0.0785 -0.5554 1.9582
O -0.5373 -1.6074 1.5873
C 0.2190 -0.2609 3.4106
S 1.6281 -1.2468 3.9807
H -0.5493 0.8850 -4.9395
H 0.9838 1.4259 -1.8826
H -0.6841 1.8775 -1.6308
H -1.1546 -0.3852 -0.6061
H 0.5173 -0.8500 -0.8710
H -0.6666 -0.4863 4.0003
H 0.4956 0.7814 3.5568
H 1.0860 -2.4277 3.6622

### O=C(O)CCSC(=O)Cc1ccco1

{"conformer": "1", "shape": "O1-C2-O3-H15 0°; O1-C2-C4-C5 -14°; C2-C4-C5-S6 -69°; C4-C5-S6-C7 -81°; C5-S6-C7-O8 1°", "relative_energy_kj_per_mol": 0.0}
{"conformer": "2", "shape": "O1-C2-O3-H15 0°; O1-C2-C4-C5 -14°; C2-C4-C5-S6 -69°; C4-C5-S6-C7 -80°; C5-S6-C7-O8 -2°", "relative_energy_kj_per_mol": 0.0}
{"conformer": "3", "shape": "O1-C2-O3-H15 1°; O1-C2-C4-C5 15°; C2-C4-C5-S6 68°; C4-C5-S6-C7 79°; C5-S6-C7-O8 0°", "relative_energy_kj_per_mol": 1.2}
{"conformer": "4", "shape": "O1-C2-O3-H15 0°; O1-C2-C4-C5 3°; C2-C4-C5-S6 -179°; C4-C5-S6-C7 -76°; C5-S6-C7-O8 -3°", "relative_energy_kj_per_mol": 1.5}
{"conformer": "5", "shape": "O1-C2-O3-H15 1°; O1-C2-C4-C5 -140°; C2-C4-C5-S6 60°; C4-C5-S6-C7 78°; C5-S6-C7-O8 1°", "relative_energy_kj_per_mol": 5.0}

### O=C(O)CSC(=O)CC(F)(F)F

{"conformer": "1", "shape": "O1-C2-O3-H13 -1°; O1-C2-C4-S5 17°; C2-C4-S5-C6 67°; C4-S5-C6-O7 0°; S5-C6-C8-C9 -111°", "relative_energy_kj_per_mol": 0.0}
{"conformer": "2", "shape": "O1-C2-O3-H13 1°; O1-C2-C4-S5 -11°; C2-C4-S5-C6 -67°; C4-S5-C6-O7 -5°; S5-C6-C8-C9 149°", "relative_energy_kj_per_mol": 0.5}
{"conformer": "3", "shape": "O1-C2-O3-H13 1°; O1-C2-C4-S5 -15°; C2-C4-S5-C6 -68°; C4-S5-C6-O7 -1°; S5-C6-C8-C9 -99°", "relative_energy_kj_per_mol": 1.9}
{"conformer": "4", "shape": "O1-C2-O3-H13 0°; O1-C2-C4-S5 -3°; C2-C4-S5-C6 179°; C4-S5-C6-O7 -1°; S5-C6-C8-C9 -107°", "relative_energy_kj_per_mol": 4.9}
{"conformer": "5", "shape": "O1-C2-O3-H13 0°; O1-C2-C4-S5 0°; C2-C4-S5-C6 180°; C4-S5-C6-O7 0°; S5-C6-C8-C9 180°", "relative_energy_kj_per_mol": 6.5}

17
O=C(O)CSC(=O)CC(F)(F)F conformer 1, 0.0 kJ/mol
O -1.6705 -2.3484 0.4787
C -0.6701 -2.3291 1.1376
O -0.6158 -2.7120 2.4257
C 0.7098 -1.9267 0.6659
S 0.6895 -1.0148 -0.8736
C -0.1084 0.4352 -0.2620
O -0.4508 0.5656 0.8851
C -0.3326 1.4980 -1.3211
C 0.5274 2.7167 -1.0829
F 1.8260 2.3978 -1.0502
F 0.2344 3.3290 0.0604
F 0.3579 3.6016 -2.0715
H -1.5123 -2.9724 2.6725
H 1.1986 -1.3411 1.4399
H 1.2958 -2.8287 0.4922
H -0.1044 1.1211 -2.3158
H -1.3745 1.8084 -1.2806

17
O=C(O)CSC(=O)CC(F)(F)F conformer 2, 0.5 kJ/mol
O -0.4926 -1.1175 -2.4289
C 0.6918 -1.1431 -2.2507
O 1.5975 -0.8806 -3.2098
C 1.4021 -1.4934 -0.9614
S 0.2994 -1.5830 0.4439
C -0.1222 0.1362 0.5027
O 0.3844 0.9612 -0.2106
C -1.2128 0.4318 1.5115
C -1.1003 1.8063 2.1241
F -1.3163 2.7794 1.2456
F 0.1027 2.0031 2.6701
F -2.0078 1.9404 3.1013
H 1.0980 -0.6672 -4.0081
H 2.1849 -0.7618 -0.7780
H 1.8646 -2.4735 -1.0703
H -1.1999 -0.3004 2.3168
H -2.1735 0.3622 1.0019

17
O=C(O)CSC(=O)CC(F)(F)F conformer 3, 1.9 kJ/mol
O -2.0854 -1.1064 -0.4591
C -2.1874 -0.0655 -1.0417
O -3.3281 0.6453 -1.1116
C -1.1030 0.6315 -1.8340
S 0.5328 -0.0128 -1.5024
C 0.6670 0.5588 0.1616
O -0.1908 1.2028 0.7102
C 1.9681 0.1730 0.8389
C 1.8059 -1.0348 1.7336
F 2.9724 -1.3250 2.3231
F 0.9087 -0.8311 2.6944
F 1.4274 -2.1117 1.0433
H -3.9873 0.1552 -0.6039
H -1.2950 0.4802 -2.8956
H -1.1349 1.6977 -1.6258
H 2.7401 -0.0628 0.1091
H 2.2894 1.0058 1.4598

17
O=C(O)CSC(=O)CC(F)(F)F conformer 4, 4.9 kJ/mol
O 0.5718 -0.0502 3.5900
C 0.7019 0.9438 2.9295
O 1.1941 2.0986 3.4098
C 0.3453 1.0900 1.4761
S -0.2392 -0.4868 0.8377
C -0.5828 0.0586 -0.8017
O -0.4345 1.1924 -1.1845
C -1.1036 -1.0499 -1.7007
C -0.0664 -1.4899 -2.7070
F -0.5400 -2.4996 -3.4455
F 0.2789 -0.5102 -3.5380
F 1.0469 -1.9215 -2.1054
H 1.3995 1.9467 4.3411
H 1.2124 1.4258 0.9113
H -0.4273 1.8482 1.3619
H -1.3951 -1.9253 -1.1240
H -1.9619 -0.6708 -2.2507

### O=C(O)CSC(=O)CC1CCC1

{"conformer": "1", "shape": "O1-C2-O3-H13 1°; O1-C2-C4-S5 -16°; C2-C4-S5-C6 -67°; C4-S5-C6-O7 -4°; S5-C6-C8-C9 -102°", "relative_energy_kj_per_mol": 0.0}
{"conformer": "2", "shape": "O1-C2-O3-H13 178°; O1-C2-C4-S5 -106°; C2-C4-S5-C6 -81°; C4-S5-C6-O7 3°; S5-C6-C8-C9 -96°; hydrogen bond O3-H···O7 1.82 Å", "relative_energy_kj_per_mol": 0.7}
{"conformer": "3", "shape": "O1-C2-O3-H13 -178°; O1-C2-C4-S5 107°; C2-C4-S5-C6 83°; C4-S5-C6-O7 -8°; S5-C6-C8-C9 -95°; hydrogen bond O3-H···O7 1.81 Å", "relative_energy_kj_per_mol": 1.2}
{"conformer": "4", "shape": "O1-C2-O3-H13 178°; O1-C2-C4-S5 -107°; C2-C4-S5-C6 -82°; C4-S5-C6-O7 5°; S5-C6-C8-C9 -124°; hydrogen bond O3-H···O7 1.82 Å", "relative_energy_kj_per_mol": 3.1}
{"conformer": "5", "shape": "O1-C2-O3-H13 -2°; O1-C2-C4-S5 157°; C2-C4-S5-C6 -60°; C4-S5-C6-O7 -1°; S5-C6-C8-C9 -103°", "relative_energy_kj_per_mol": 6.5}